Electron affinities of radicals, calculated (isolated molecules, 298.15 K, machine-learned potential, ±2 kJ/mol)

| radical | anion | electron affinity (kJ/mol) |
| --- | --- | --- |
| [CH2]C(=O)c1ccc(C)[nH]1 | [CH2-]C(=O)c1ccc(C)[nH]1 | 190 |
| CC(=O)NC1=CC1[CH]C(=O)O | CC(=O)NC1=CC1[CH-]C(=O)O | 208 |
| [CH2]S(=O)(=O)OC(C)OC(C)=O | [CH2-]S(=O)(=O)OC(C)OC(C)=O | 250 |
| [CH2]C(=O)OC(C)OS(C)(=O)=O | [CH2-]C(=O)OC(C)OS(C)(=O)=O | 251 |
| [CH2]C(=O)NC1=CC1CC(=O)O | [CH2-]C(=O)NC1=CC1CC(=O)O | 259 |
| CS(=O)[CH]C=S | CS(=O)[CH-]C=S | 278 |
| Cc1cc(C=N[O])nc2noc(C#N)c12 | Cc1cc(C=N[O-])nc2noc(C#N)c12 | 280 |
| CC(C)(C)C1=Nc2ccc(C(C)(C)C)cc2[N]1 | CC(C)(C)c1ccc2nc(C(C)(C)C)[n-]c2c1 | 293 |
| CC(=O)[N]C1=CC1CC(=O)O | CC(=O)[N-]C1=CC1CC(=O)O | 328 |
| CC(=O)NC1=CC1CC([O])=O | CC(=O)NC1=CC1CC(=O)[O-] | 375 |